# Conformers (calculated, gas phase, atoms numbered as in the SMILES, hydrogens last, ±0.1 kcal/mol)

## C[C@@H]1CC[C@@H](S)C[C@H]1F

conformer	shape	energy above the lowest (kcal/mol)
1	C4-C5-S6-H19 63°; C1 on C2 equatorial; S6 on C5 equatorial; F9 on C8 equatorial	0.00
2	C4-C5-S6-H19 -179°; C1 on C2 equatorial; S6 on C5 equatorial; F9 on C8 equatorial	0.26
3	C4-C5-S6-H19 65°	5.85
4	C4-C5-S6-H19 -65°	6.55
5	C4-C5-S6-H19 67°	7.04

## C[C@@H]1CC[C@H](S)C[C@@H]1F

conformer	shape	energy above the lowest (kcal/mol)
1	C4-C5-S6-H19 -64°; C1 on C2 axial; S6 on C5 equatorial; F9 on C8 equatorial	0.00
2	C4-C5-S6-H19 -78°; C1 on C2 equatorial; S6 on C5 axial; F9 on C8 axial	0.02
3	C4-C5-S6-H19 180°; C1 on C2 axial; S6 on C5 equatorial; F9 on C8 equatorial	0.23
4	C4-C5-S6-H19 76°; C1 on C2 equatorial; S6 on C5 axial; F9 on C8 axial	0.84
5	C4-C5-S6-H19 -61°	3.86